Computed electron affinities of radicals (isolated molecules, 298.15 K, machine-learned potential, ±0.5 kcal/mol)

| radical | anion | electron affinity (kcal/mol) |
| --- | --- | --- |
| [O]Cc1ccc(Br)cc1Cl | [O-]Cc1ccc(Br)cc1Cl | 58.3 |
| [CH2]C(=O)n1ccnc1 | [CH2-]C(=O)n1ccnc1 | 59.1 |
| [C]#CNC(C)C(=O)O | [C-]#CNC(C)C(=O)O | 64.8 |
| C#C[N]C(C)C(=O)O | C#C[N-]C(C)C(=O)O | 59.9 |
| C#CN[C](C)C(=O)O | C#CN[C-](C)C(=O)O | 31.1 |